Computed bond lengths and angles (isolated molecules, atoms numbered as in the SMILES, hydrogens last)

C=C[C@H](CN)C[C@H](C=C)OC:

bond	length (Å)
C1=C2	1.333
C2-C3	1.498
C3-C4	1.536
C4-N5	1.457
C3-C6	1.532
C6-C7	1.522
C7-C8	1.500
C8=C9	1.331
C7-O10	1.420
O10-C11	1.412

angle	value (degrees)
C1-C2-C3	125.1
C2-C3-C4	110.1
C2-C3-C6	109.2
C4-C3-C6	111.9
C3-C4-N5	115.6
C3-C6-C7	114.9
C6-C7-C8	110.6
C6-C7-O10	107.1
C8-C7-O10	111.3
C7-C8-C9	124.0
C7-O10-C11	112.6

C=CN1CC[C@H](NC(C)=O)CC1=O:

bond	length (Å)
C1=C2	1.336
C2-N3	1.399
N3-C4	1.461
C4-C5	1.514
C5-C6	1.521
C6-N7	1.455
N7-C8	1.360
C8-C9	1.508
C8=O10	1.219
C6-C11	1.515
C11-C12	1.516
C12=O13	1.218
C12-N3	1.380

angle	value (degrees)
C1-C2-N3	125.2
C2-N3-C4	117.5
C2-N3-C12	117.4
C4-N3-C12	124.6
N3-C4-C5	113.4
C4-C5-C6	110.7
C5-C6-N7	111.8
C5-C6-C11	107.7
N7-C6-C11	109.5
C6-N7-C8	121.3
N7-C8-C9	115.7
N7-C8-O10	121.7
C9-C8-O10	122.6
C6-C11-C12	114.6

CP(C)COC[Si](C)(C)C:

bond	length (Å)
C1-P2	1.836
P2-C3	1.836
P2-C4	1.842
C4-O5	1.413
O5-C6	1.424
C6-Si7	1.887
Si7-C8	1.865
Si7-C9	1.868
Si7-C10	1.865

angle	value (degrees)
C1-P2-C3	99.7
C1-P2-C4	99.0
C3-P2-C4	99.2
P2-C4-O5	112.4
C4-O5-C6	112.4
O5-C6-Si7	108.0
C6-Si7-C8	108.1
C6-Si7-C9	108.1
C6-Si7-C10	108.8
C8-Si7-C9	110.7
C8-Si7-C10	110.4
C9-Si7-C10	110.7

C1CCC[C@H]2N[C@H]3CCCS[C@H]3CC[C@@H]2CC1:

bond	length (Å)
C1-C2	1.534
C2-C3	1.526
C3-C4	1.524
C4-C5	1.532
C5-N6	1.459
N6-C7	1.463
C7-C8	1.524
C8-C9	1.524
C9-C10	1.520
C10-S11	1.806
S11-C12	1.817
C12-C13	1.528
C13-C14	1.532
C14-C15	1.533
C15-C16	1.535
C16-C17	1.531
C17-C1	1.536
C15-C5	1.565
C12-C7	1.538

angle	value (degrees)
C2-C1-C17	115.2
C1-C2-C3	117.0
C2-C3-C4	116.6
C3-C4-C5	117.8
C4-C5-N6	106.2
C4-C5-C15	111.9
N6-C5-C15	115.5
C5-N6-C7	118.1
N6-C7-C8	108.2
N6-C7-C12	114.6
C8-C7-C12	112.6
C7-C8-C9	113.4
C8-C9-C10	112.1
C9-C10-S11	112.2

C1CCC[C@H]2N[C@H]3CCCS[C@@H]3CC[C@H]2CC1:

bond	length (Å)
C1-C2	1.528
C2-C3	1.528
C3-C4	1.537
C4-C5	1.526
C5-N6	1.467
N6-C7	1.460
C7-C8	1.524
C8-C9	1.524
C9-C10	1.520
C10-S11	1.805
S11-C12	1.816
C12-C13	1.530
C13-C14	1.530
C14-C15	1.542
C15-C16	1.531
C16-C17	1.535
C17-C1	1.534
C15-C5	1.529
C12-C7	1.529

angle	value (degrees)
C2-C1-C17	114.6
C1-C2-C3	117.5
C2-C3-C4	116.1
C3-C4-C5	114.5
C4-C5-N6	110.2
C4-C5-C15	115.6
N6-C5-C15	111.0
C5-N6-C7	113.6
N6-C7-C8	108.8
N6-C7-C12	110.4
C8-C7-C12	111.2
C7-C8-C9	113.6
C8-C9-C10	112.0
C9-C10-S11	112.2

O=C(COC(F)(F)F)SCc1ccncc1:

bond	length (Å)
O1=C2	1.206
C2-C3	1.518
C3-O4	1.426
O4-C5	1.345
C5-F6	1.336
C5-F7	1.316
C5-F8	1.336
C2-S9	1.763
S9-C10	1.815
C10-C11	1.500
C11:C12	1.393
C12:C13	1.387
C13:N14	1.337
N14:C15	1.334
C15:C16	1.391
C16:C11	1.390

angle	value (degrees)
O1-C2-C3	120.1
O1-C2-S9	124.8
C3-C2-S9	115.0
C2-C3-O4	112.5
C3-O4-C5	115.0
O4-C5-F6	112.0
O4-C5-F7	108.2
O4-C5-F8	112.4
F6-C5-F7	108.6
F6-C5-F8	106.6
F7-C5-F8	108.9
C2-S9-C10	97.8
S9-C10-C11	112.4
C10-C11-C12	121.0